Calculated bonds broken and formed (gas phase, 298.15 K, bond dissociation enthalpies in kcal/mol, from a machine-learned potential, ±0.5 kcal/mol)

Nc1ccc([N+](=O)[O-])o1 + methane (C) -> Cc1ccc([N+](=O)[O-])o1 + ammonia (N)
Broken: C-N in Nc1ccc([N+](=O)[O-])o1 114.5, C-H in methane (C) 104.7
Formed: C-C in Cc1ccc([N+](=O)[O-])o1 115.0, N-H in ammonia (N) 107.2
ΔH = 219.2 - 222.2 = -3.0 kcal/mol

O=C(CCO)OO + chlorine (ClCl) -> hydrogen chloride (Cl) + O=C(OO)C(Cl)CO
Broken: H-C in O=C(CCO)OO 96.4, Cl-Cl in chlorine (ClCl) 57.8
Formed: H-Cl in hydrogen chloride (Cl) 103.0, C-Cl in O=C(OO)C(Cl)CO 74.7
ΔH = 154.2 - 177.7 = -23.5 kcal/mol

NCC1=CC1CCl + hydrogen sulfide (S) -> NCS + ClCC1C=C1
Broken: C-C in NCC1=CC1CCl 94.7, S-H in hydrogen sulfide (S) 90.9
Formed: C-S in NCS 69.1, C-H in ClCC1C=C1 108.8
ΔH = 185.6 - 177.9 = 7.7 kcal/mol

COc1cocc1Cl + hydrogen ([H][H]) -> COc1ccoc1 + hydrogen chloride (Cl)
Broken: C-Cl in COc1cocc1Cl 101.0, H-H in hydrogen ([H][H]) 104.1
Formed: C-H in COc1ccoc1 121.1, Cl-H in hydrogen chloride (Cl) 103.0
ΔH = 205.1 - 224.1 = -19.0 kcal/mol

c1noc2c1CCS2 + chlorine (ClCl) -> ClC1CSc2oncc21 + hydrogen chloride (Cl)
Broken: C-H in c1noc2c1CCS2 87.5, Cl-Cl in chlorine (ClCl) 57.8
Formed: C-Cl in ClC1CSc2oncc21 71.7, H-Cl in hydrogen chloride (Cl) 103.0
ΔH = 145.3 - 174.7 = -29.4 kcal/mol